**Conformers, calculated (gas phase, atoms numbered as in the SMILES, hydrogens last, from a machine-learned potential, ±0.004 eV)**

CS(=O)(=O)[C@@H]1C[C@@H]2O[C@@H](F)S[C@@]23CC[C@@H]3CO1

conformer: shape; ΔE (eV)
- 1: C1-S2-C5-C6 70°; 0.000
- 2: C1-S2-C5-C6 171°; 0.033
- 3: C1-S2-C5-C6 76°; 0.055

CS(=O)(=O)[C@@H]1C[C@@H]2O[C@@H](F)S[C@]23CC[C@H]3CO1

- 1: C1-S2-C5-C6 -171°; 0.000
- 2: C1-S2-C5-C6 -67°; 0.136
- 3: C1-S2-C5-C6 178°; 0.163
- 4: C1-S2-C5-C6 77°; 0.240
- 5: C1-S2-C5-C6 61°; 0.271

CS(=O)(=O)[C@@H]1C[C@@H]2O[C@H](F)S[C@]23CC[C@@H]3CO1

- 1: C1-S2-C5-C6 74°; 0.000
- 2: C1-S2-C5-C6 -177°; 0.007
- 3: C1-S2-C5-C6 -60°; 0.136
- 4: C1-S2-C5-C6 -60°; 0.163
- 5: C1-S2-C5-C6 76°; 0.231

CC(C)[C@@]1(C)CCC[C@@]2(NO)CN(B(O)O)[C@H]3CC[C@@H](C)C[C@]321

conformer: shape | ΔE (eV)
- 1: C1-C2-C4-C5 -80°; C8-C9-N10-O11 66°; C9-N10-O11-H41 68°; C12-N13-B14-O15 16°; N13-B14-O15-H44 11° | 0.000
- 2: C1-C2-C4-C5 -81°; C8-C9-N10-O11 174°; C9-N10-O11-H41 128°; C12-N13-B14-O15 21°; N13-B14-O15-H44 -178°; C2 on C4 equatorial; C5 on C4 axial; N10 on C9 axial; C12 on C9 equatorial; C22 on C23 axial; C17 on C23 equatorial; N13 on C17 axial; C21 on C20 equatorial; C4 on C23 axial; C9 on C23 axial | 0.017
- 3: C1-C2-C4-C5 -38°; C8-C9-N10-O11 67°; C9-N10-O11-H41 -126°; C12-N13-B14-O15 13°; N13-B14-O15-H44 -177° | 0.046
- 4: C1-C2-C4-C5 65°; C8-C9-N10-O11 68°; C9-N10-O11-H41 -124°; C12-N13-B14-O15 16°; N13-B14-O15-H44 -174°; C2 on C4 equatorial; C5 on C4 axial; N10 on C9 axial; C12 on C9 equatorial; C22 on C23 axial; C17 on C23 equatorial; N13 on C17 axial; C21 on C20 equatorial; C4 on C23 axial; C9 on C23 axial | 0.146

CC(C)[C@@]1(C)CCC[C@]2(NO)CN(B(O)O)[C@@H]3CC[C@@H](C)C[C@@]321

- 1: C1-C2-C4-C5 -78°; C8-C9-N10-O11 -69°; C9-N10-O11-H41 128°; C12-N13-B14-O15 164°; N13-B14-O15-H44 177° | 0.000
- 2: C1-C2-C4-C5 -77°; C8-C9-N10-O11 -158°; C9-N10-O11-H41 -122°; C12-N13-B14-O15 -24°; N13-B14-O15-H44 -2° | 0.078
- 3: C1-C2-C4-C5 -79°; C8-C9-N10-O11 -171°; C9-N10-O11-H41 42°; C12-N13-B14-O15 -12°; N13-B14-O15-H44 177° | 0.116
- 4: C1-C2-C4-C5 -168°; C8-C9-N10-O11 -67°; C9-N10-O11-H41 127°; C12-N13-B14-O15 170°; N13-B14-O15-H44 177° | 0.234

C=C(CC)CO/C=C/c1ccco1

- 1: C1-C2-C3-C4 1°; C1-C2-C5-O6 -122°; C2-C5-O6-C7 -178°; C5-O6-C7-C8 0°; C7-C8-C9-C10 -179° | 0.000
- 2: C1-C2-C3-C4 119°; C1-C2-C5-O6 144°; C2-C5-O6-C7 -73°; C5-O6-C7-C8 1°; C7-C8-C9-C10 -180° | 0.005
- 3: C1-C2-C3-C4 3°; C1-C2-C5-O6 6°; C2-C5-O6-C7 81°; C5-O6-C7-C8 -6°; C7-C8-C9-C10 -180° | 0.032
- 4: C1-C2-C3-C4 122°; C1-C2-C5-O6 133°; C2-C5-O6-C7 -67°; C5-O6-C7-C8 169°; C7-C8-C9-C10 178° | 0.036
- 5: C1-C2-C3-C4 -92°; C1-C2-C5-O6 127°; C2-C5-O6-C7 178°; C5-O6-C7-C8 1°; C7-C8-C9-C10 180° | 0.041